Computed bonds broken and formed (gas phase, 298.15 K, bond dissociation enthalpies in kcal/mol, from a machine-learned potential, ±0.6 kcal/mol):

BrCC=CCCc1ccccc1 + Cl (hydrogen chloride) → ClCBr + C=CCCc1ccccc1: ΔH 14.3 kcal/mol
  broken: C-C in BrCC=CCCc1ccccc1 101.9, Cl-H in Cl (hydrogen chloride) 103.0
  formed: C-Cl in ClCBr 79.5, C-H in C=CCCc1ccccc1 111.1